A relaxed molecule: calculated positions (Å); atoms in no particular order

atom x y z
H1 1.963 2.559 2.159
O2 0.473 0.369 3.117
H3 -2.317 -0.564 -1.219
C4 -0.428 0.075 0.689
H5 1.433 2.454 0.462
O6 -0.829 2.227 2.103
C7 -0.791 0.818 -0.592
H8 0.103 1.278 -1.019
C9 0.543 -1.073 0.438
H10 -0.950 -2.500 -0.170
H11 0.754 -1.592 1.370
H12 0.656 -2.838 -0.804
S13 0.138 1.173 1.977
H14 -1.604 0.353 -2.540
C15 1.635 1.891 1.368
H16 -1.502 1.612 -0.371
H17 -0.927 -2.041 -2.555
H18 -1.343 -0.319 1.150
C19 -0.457 -1.338 -1.872
C20 -0.048 -2.038 -0.585
C21 -1.378 -0.158 -1.606
H22 2.375 1.113 1.203
H23 1.486 -0.684 0.051
Cl24 1.016 -0.775 -2.751

Bonds of each atom but hydrogen, with their lengths:
O2: S13 1.435
C4: C7 1.525, C9 1.524, S13 1.785, H18 1.098
O6: S13 1.436
C7: C4 1.525, H8 1.092, H16 1.088, C21 1.525
C9: C4 1.524, H11 1.087, C20 1.525, H23 1.091
S13: O2 1.435, C4 1.785, O6 1.436, C15 1.768
C15: H1 1.086, H5 1.086, S13 1.768, H22 1.086
C19: H17 1.087, C20 1.521, C21 1.520, Cl24 1.805
C20: C9 1.525, H10 1.095, H12 1.088, C19 1.521
C21: H3 1.094, C7 1.525, H14 1.088, C19 1.520
Cl24: C19 1.805

Double bonds: O2=S13, O6=S13

SMILES: CS(=O)(=O)[C@H]1CC[C@@H](Cl)CC1

Atoms in the order of the SMILES: C15, S13, O6, O2, C4, C7, C21, C19, Cl24, C20, C9